Computed enthalpies of homolysis (gas phase, 298.15 K, some bonds left out, from a machine-learned potential, ±0.5 kcal/mol):

FC(F)(F)CCc1cccc(Cl)c1:

| bond | radicals formed | enthalpy of homolysis (kcal/mol) |
| --- | --- | --- |
| C-C | [CH2]C(F)(F)F + [CH2]c1cccc(Cl)c1 | 80.8 |
| C-H | FC(F)(F)C[CH]c1cccc(Cl)c1 + [H] | 89.1 |
| C-Cl | FC(F)(F)CCc1c[c]ccc1 + [Cl] | 96.9 |
| C-C | F[C](F)F + [CH2]Cc1cccc(Cl)c1 | 101.7 |
| C-H | FC(F)(F)[CH]Cc1cccc(Cl)c1 + [H] | 102.6 |
| C-C | [CH2]CC(F)(F)F + Clc1c[c]ccc1 | 103.5 |
| C-H | FC(F)(F)CCc1c[c]cc(Cl)c1 + [H] | 113.0 |
| C-H | FC(F)(F)CCc1[c]ccc(Cl)c1 + [H] | 113.5 |
| C-H | FC(F)(F)CCc1[c]c(Cl)ccc1 + [H] | 114.5 |
| C-H | FC(F)(F)CCc1cc[c]c(Cl)c1 + [H] | 114.9 |
| C-F | [F] + F[C](F)CCc1cccc(Cl)c1 | 127.8 |

CN(C=CN)CCN:

| bond | radicals formed | enthalpy of homolysis (kcal/mol) |
| --- | --- | --- |
| C-N | [CH3] + NC=C[N]CCN | 58.0 |
| C-N | C[N]C=CN + [CH2]CN | 60.1 |
| C-C | [CH2]N(C)C=CN + [CH2]N | 76.3 |
| N-H | CN(C=C[NH])CCN + [H] | 80.9 |
| C-N | [CH2]CN(C)C=CN + [NH2] | 87.1 |
| C-H | [CH2]N(C=CN)CCN + [H] | 91.7 |
| C-H | CN(C=CN)C[CH]N + [H] | 91.8 |
| C-N | C[N]CCN + [CH]=CN | 93.8 |
| C-H | CN([CH]CN)C=CN + [H] | 95.7 |
| N-H | CN(C=CN)CC[NH] + [H] | 100.2 |
| C-N | [CH]=CN(C)CCN + [NH2] | 101.2 |
| C-H | CN([C]=CN)CCN + [H] | 104.7 |
| C-H | CN(C=[C]N)CCN + [H] | 106.8 |

Cc1cccc2cc[nH]c12:

| bond | radicals formed | enthalpy of homolysis (kcal/mol) |
| --- | --- | --- |
| C-H | [CH2]c1cccc2cc[nH]c12 + [H] | 88.8 |
| N-H | Cc1cccc2c1[N]C=C2 + [H] | 91.6 |
| C-C | [CH3] + [c]1cccc2cc[nH]c12 | 104.6 |
| C-H | Cc1cccc2c[c][nH]c12 + [H] | 119.0 |
| C-H | Cc1cccc2[c]c[nH]c12 + [H] | 119.8 |